**Computed conformers (isolated molecules, atoms numbered as in the SMILES, hydrogens last, from a machine-learned potential, ±0.1 kcal/mol)**

O=C(O)[C@H](CO)CC(F)F

conformer	shape	energy above the lowest (kcal/mol)
1	O1-C2-O3-H11 1°; O1-C2-C4-C5 20°; C2-C4-C5-O6 -70°; C4-C5-O6-H15 66°; C2-C4-C7-C8 175°; hydrogen bond O6-H···O1 2.19 Å	0.00
2	O1-C2-O3-H11 0°; O1-C2-C4-C5 24°; C2-C4-C5-O6 -67°; C4-C5-O6-H15 64°; C2-C4-C7-C8 -72°; hydrogen bond O6-H···O1 2.12 Å	0.71

18
O=C(O)[C@H](CO)CC(F)F conformer 1, 0.00 kcal/mol
O 0.3212 2.5078 0.3676
C 0.2267 1.6952 -0.5205
O 0.6722 1.9300 -1.7648
C -0.3591 0.3148 -0.3679
C -1.2355 0.2626 0.8811
O -0.4826 0.3351 2.0732
C 0.7982 -0.6926 -0.3356
C 0.3287 -2.0955 -0.0629
F -0.6315 -2.4528 -0.9637
F 1.3651 -2.9576 -0.2244
H 1.0613 2.8143 -1.7600
H -0.9739 0.1095 -1.2456
H -1.9764 1.0638 0.8340
H -1.7749 -0.6822 0.9072
H -0.0893 1.2136 2.0889
H 1.3210 -0.6943 -1.2911
H 1.5063 -0.4284 0.4488
H -0.0774 -2.2436 0.9356

18
O=C(O)[C@H](CO)CC(F)F conformer 2, 0.71 kcal/mol
O -1.0165 1.9303 -0.9016
C -0.0797 1.4297 -0.3274
O 0.6774 2.1230 0.5421
C 0.3622 -0.0059 -0.4729
C -0.1118 -0.5531 -1.8182
O -1.5143 -0.6706 -1.8973
C -0.1799 -0.8604 0.6799
C 0.4881 -0.6001 2.0028
F -0.0327 -1.4381 2.9380
F 1.8185 -0.8818 1.9136
H 0.3079 3.0155 0.5787
H 1.4530 -0.0257 -0.4446
H 0.2771 0.0760 -2.6236
H 0.2922 -1.5556 -1.9487
H -1.8636 0.2239 -1.8271
H -1.2527 -0.7132 0.7917
H -0.0185 -1.9122 0.4417
H 0.3935 0.4182 2.3729

C[Si](C)(C)/C=C/C=C/C1CCC1

conformer	shape	energy above the lowest (kcal/mol)
1	C1-Si2-C5-C6 0°; C5-C6-C7-C8 -180°; C7-C8-C9-C10 128°	0.00
2	C1-Si2-C5-C6 115°; C5-C6-C7-C8 178°; C7-C8-C9-C10 125°	0.04
3	C1-Si2-C5-C6 116°; C5-C6-C7-C8 178°; C7-C8-C9-C10 8°	0.46
4	C1-Si2-C5-C6 -116°; C5-C6-C7-C8 -179°; C7-C8-C9-C10 -129°	1.06
5	C1-Si2-C5-C6 121°; C5-C6-C7-C8 -179°; C7-C8-C9-C10 -6°	1.50

C[Si](C)(C)/C=C/C=C\C1CCC1

conformer	shape	energy above the lowest (kcal/mol)
1	C1-Si2-C5-C6 -3°; C5-C6-C7-C8 179°; C7-C8-C9-C10 -129°	0.00
2	C1-Si2-C5-C6 -4°; C5-C6-C7-C8 178°; C7-C8-C9-C10 -128°	1.13
3	C1-Si2-C5-C6 -3°; C5-C6-C7-C8 179°; C7-C8-C9-C10 55°	2.51
4	C1-Si2-C5-C6 -120°; C5-C6-C7-C8 -40°; C7-C8-C9-C10 -146°	2.66

C[Si](C)(C)/C=C\C=C/C1CCC1

conformer	shape	energy above the lowest (kcal/mol)
1	C1-Si2-C5-C6 -62°; C5-C6-C7-C8 -178°; C7-C8-C9-C10 -130°	0.00
2	C1-Si2-C5-C6 -22°; C5-C6-C7-C8 178°; C7-C8-C9-C10 129°	0.67
3	C1-Si2-C5-C6 -60°; C5-C6-C7-C8 179°; C7-C8-C9-C10 55°	2.79

CN(c1ccccc1)[C@]12CCCCC[C@@H]1CN2

conformer	shape	energy above the lowest (kcal/mol)
1	C1-N2-C3-C4 -78°; C1-N2-C9-C10 178°	0.00
2	C1-N2-C3-C4 -64°; C1-N2-C9-C10 -57°	1.32

FC(F)[C@H]1CC[C@@H](S)C1

conformer	shape	energy above the lowest (kcal/mol)
1	F1-C2-C4-C5 179°; C6-C7-S8-H17 -57°	0.00
2	F1-C2-C4-C5 65°; C6-C7-S8-H17 -66°	0.55

19
FC(F)[C@H]1CC[C@@H](S)C1 conformer 1, 0.00 kcal/mol
F 1.0972 0.0541 -2.8559
C 1.1160 -0.6074 -1.6651
F 1.3279 -1.9216 -1.9523
C -0.1984 -0.4444 -0.9531
C -0.2077 -1.2145 0.3836
C -0.8740 -0.2635 1.3770
C -0.4199 1.1224 0.9278
S 1.3114 1.4783 1.3766
C -0.4923 1.0323 -0.6007
H 1.9704 -0.2459 -1.0921
H -0.9597 -0.8288 -1.6319
H -0.7224 -2.1684 0.3028
H 0.8153 -1.4206 0.6992
H -0.6278 -0.4824 2.4146
H -1.9612 -0.3130 1.2728
H -1.0441 1.9216 1.3198
H 1.1846 1.2833 2.6943
H 0.1855 1.7258 -1.0983
H -1.5010 1.2927 -0.9191

19
FC(F)[C@H]1CC[C@@H](S)C1 conformer 2, 0.55 kcal/mol
F -2.6775 1.5774 0.7940
C -1.3298 1.5027 0.9680
F -0.7738 2.3691 0.0742
C -0.8471 0.0997 0.7162
C -1.0583 -0.3405 -0.7531
C 0.3493 -0.4212 -1.3462
C 1.1850 -0.8930 -0.1631
S 2.9768 -0.6928 -0.3262
C 0.6667 -0.0290 0.9864
H -1.1013 1.8715 1.9680
H -1.4139 -0.5390 1.3933
H -1.7067 0.3445 -1.2949
H -1.5302 -1.3219 -0.7727
H 0.4170 -1.0876 -2.2046
H 0.6958 0.5672 -1.6507
H 0.9716 -1.9424 0.0462
H 3.1446 -1.5675 -1.3241
H 1.1412 0.9534 0.9254
H 0.8907 -0.4507 1.9637